**Effects of one substituent (calculated, isolated molecules, 298.15 K, machine-learned potential, ±0.5 kcal/mol)**

**Bond dissociation enthalpy**

substituent: molecule; product; bond dissociation enthalpy (kcal/mol)
H: COCCC#N; [CH3] + N#CCC[O]; 84.6
oxiranyl: N#CCCOCC1CO1; N#CCC[O] + [CH2]C1CO1; 83.7
chloro: N#CCCOCCl; N#CCC[O] + [CH2]Cl; 86.4
4-(trifluoromethyl)phenyl: N#CCCOCc1ccc(C(F)(F)F)cc1; N#CCC[O] + [CH2]c1ccc(C(F)(F)F)cc1; 74.0
allyl: C=CCCOCCC#N; [CH2]CC=C + N#CCC[O]; 87.1
cyclobutyl: N#CCCOCC1CCC1; N#CCC[O] + [CH2]C1CCC1; 86.0

**Proton affinity**

substituent: molecule; product; proton affinity (kcal/mol)
vinyl: C=Cc1ccnc([N+](=O)[O-])n1; C=Cc1cc[nH+]c([N+](=O)[O-])n1; 208.2
methoxy: COc1ccnc([N+](=O)[O-])n1; COc1cc[nH+]c([N+](=O)[O-])n1; 210.0
4-methoxyphenyl: COc1ccc(-c2ccnc([N+](=O)[O-])n2)cc1; COc1ccc(-c2cc[nH+]c([N+](=O)[O-])n2)cc1; 217.1
nitro: O=[N+]([O-])c1ccnc([N+](=O)[O-])n1; O=[N+]([O-])c1cc[nH+]c([N+](=O)[O-])n1; 188.7
phenyl: O=[N+]([O-])c1nccc(-c2ccccc2)n1; O=[N+]([O-])c1nc(-c2ccccc2)cc[nH+]1; 212.0
H: O=[N+]([O-])c1ncccn1; O=[N+]([O-])c1nccc[nH+]1; 200.5
acetyl: CC(=O)c1ccnc([N+](=O)[O-])n1; CC(=O)c1cc[nH+]c([N+](=O)[O-])n1; 199.3
methylthio: CSc1ccnc([N+](=O)[O-])n1; CSc1cc[nH+]c([N+](=O)[O-])n1; 210.6

substituent: molecule; product; proton affinity (kcal/mol)
fluoro: O=P(O)(O)OP(=O)(O)OCF; O=P(O)(O)OP(O)(=[OH+])OCF; 201.4
cyano: N#CCOP(=O)(O)OP(=O)(O)O; N#CCOP(O)(=[OH+])OP(=O)(O)O; 199.0
ethynyl: C#CCOP(=O)(O)OP(=O)(O)O; C#CCOP(O)(=[OH+])OP(=O)(O)O; 205.7
nitro: O=[N+]([O-])COP(=O)(O)OP(=O)(O)O; O=[N+]([O-])COP(O)(=[OH+])OP(=O)(O)O; 197.8
acetamido: CC(=O)NCOP(=O)(O)OP(=O)(O)O; CC(=O)NCOP(O)(=[OH+])OP(=O)(O)O; 218.6
H: COP(=O)(O)OP(=O)(O)O; COP(O)(=[OH+])OP(=O)(O)O; 204.6
difluoromethyl: O=P(O)(O)OP(=O)(O)OCC(F)F; O=P(O)(O)OP(O)(=[OH+])OCC(F)F; 204.8
tert-butyl: CC(C)(C)COP(=O)(O)OP(=O)(O)O; CC(C)(C)COP(O)(=[OH+])OP(=O)(O)O; 207.8